## Computed enthalpies of isomers of C10H14N2OSi (isolated molecules, 298.15 K, ±0.6 kcal/mol)

{"isomer": "C[Si](C)(C)Cc1cccc2onnc12", "enthalpy_above_the_lowest_of_these_kcal_per_mol": 0.0}
{"isomer": "COc1ccc([C@@](N)(C#N)C[SiH3])cc1", "enthalpy_above_the_lowest_of_these_kcal_per_mol": 16.6}
{"isomer": "COc1ccc(C[C@@](N)([SiH3])C#N)cc1", "enthalpy_above_the_lowest_of_these_kcal_per_mol": 18.4}